Electron affinities of radicals (computed, isolated molecules, 298.15 K, machine-learned potential, ±0.02 eV)

radical: anion, electron affinity (eV)
C#CCC(Cc1ccc(F)cc1)=N[O]: C#CCC(Cc1ccc(F)cc1)=N[O-], 2.037
C#CCC(C[CH]C(=O)O)=NO: C#CCC(C[CH-]C(=O)O)=NO, 2.072
[C]#CCC(CCC(=O)O)=NO: [C-]#CCC(CCC(=O)O)=NO, 3.385
[C]#CCC(Cc1ccc(F)cc1)=NO: [C-]#CCC(Cc1ccc(F)cc1)=NO, 3.390
C#CCC(CCC([O])=O)=NO: C#CCC(CCC(=O)[O-])=NO, 3.649